**Electron affinities of radicals (computed, isolated molecules, 298.15 K, ±3 kJ/mol)**

| radical | anion | electron affinity (kJ/mol) |
| --- | --- | --- |
| COc1cccc(C(=O)[N]CS(C)(=O)=O)c1 | COc1cccc(C(=O)[N-]CS(C)(=O)=O)c1 | 361.9 |
| COc1cccc(C(=O)N[CH]S(C)(=O)=O)c1 | COc1cccc(C(=O)N[CH-]S(C)(=O)=O)c1 | 204.4 |
| [CH2]S(=O)(=O)CNC(=O)c1cccc(OC)c1 | [CH2-]S(=O)(=O)CNC(=O)c1cccc(OC)c1 | 255.0 |